Calculated isomers (gas phase, 298.15 K)

**C5H9NO3Si (±0.009 eV)**

isomer,enthalpy above the lowest of these (eV)
COC(=O)/C=N\C(=O)C[SiH3],0.000
COC(=O)/C=N/C(=O)C[SiH3],0.049

**C8H16O (±0.008 eV)**

isomer,enthalpy above the lowest of these (eV)
CC[C@@H]1CC[C@H]1COC,0.000
CC[C@@H]1CC[C@@H]1COC,0.060

**C13H15NOS (±0.011 eV)**

isomer,enthalpy above the lowest of these (eV)
C#C[C@@H]1[C@@H](C)COC[C@H]1Sc1cccnc1,0.000
C#C[C@@H]1[C@H](C)COC[C@@H]1Sc1cccnc1,0.051
C#C[C@@H]1[C@@H](Sc2cccnc2)COC[C@@H]1C,0.060
C#C[C@H]1[C@@H](Sc2cccnc2)COC[C@@H]1C,0.101

**C17H26ClN3O (±0.014 eV)**

isomer,enthalpy above the lowest of these (eV)
Cc1ccc(N[C@@H]2[C@@H](Cl)CNCC[C@H]2N[C@H]2CC[C@@H]2O)cc1,0.000
Cc1ccc(N[C@@H]2[C@H](Cl)CNCC[C@@H]2N[C@H]2CC[C@@H]2O)cc1,0.023
Cc1ccc(N[C@@H]2[C@@H](Cl)CNCC[C@H]2N[C@@H]2CC[C@@H]2O)cc1,0.092
Cc1ccc(N[C@@H]2[C@@H](N[C@H]3CC[C@H]3O)CCNC[C@@H]2Cl)cc1,0.110

**C15H13NO2 (±0.012 eV)**

isomer,enthalpy above the lowest of these (eV)
O=C(Cc1ccccc1)/N=C/Oc1ccccc1,0.000
O=C(Cc1ccccc1)/N=C\Oc1ccccc1,0.034

**C6H9NO6 (±0.02 eV)**

isomer,enthalpy above the lowest of these (eV)
COC(=O)N[C@@H](CC(=O)O)C(=O)O,0.000
CC(=O)OCOC(=O)NCC(=O)O,0.265

**C4H7NO3 (±0.008 eV)**

isomer,enthalpy above the lowest of these (eV)
CC(=O)O/C(C)=N\O,0.000
CC(=O)O/C(C)=N/O,0.045

**C10H10BrF (±0.01 eV)**

isomer,enthalpy above the lowest of these (eV)
Fc1ccc([C@@H]2CC[C@H]2Br)cc1,0.000
Fc1ccc([C@@H]2CC[C@@H]2Br)cc1,0.099